Computed conformers (isolated molecules, atoms numbered as in the SMILES, hydrogens last, ±0.1 kcal/mol)

c1cc2nccc(Oc3cnno3)c2nn1:

conformer: shape | ΔE (kcal/mol)
1: C6-C7-O8-C9 132°; C7-O8-C9-C10 156° | 0.00
2: C6-C7-O8-C9 -116°; C7-O8-C9-C10 12° | 1.17

c1cc2ncnc(CC[C@@H]3CC[C@@H]4[C@@H]5CCCC[C@@H]5C[C@@H]34)c2cn1:

1: N6-C7-C8-C9 52°; C7-C8-C9-C10 78°; C8-C9-C10-C11 67°; C13 on C14 equatorial; C20 on C19 axial | 0.00
2: N6-C7-C8-C9 -29°; C7-C8-C9-C10 -79°; C8-C9-C10-C11 -178°; C13 on C14 equatorial; C20 on C19 axial | 0.76
3: N6-C7-C8-C9 97°; C7-C8-C9-C10 179°; C8-C9-C10-C11 -179°; C13 on C14 equatorial; C20 on C19 axial | 1.04
4: N6-C7-C8-C9 104°; C7-C8-C9-C10 -62°; C8-C9-C10-C11 79°; C13 on C14 equatorial; C20 on C19 axial | 1.79
5: N6-C7-C8-C9 -15°; C7-C8-C9-C10 -70°; C8-C9-C10-C11 -63°; C13 on C14 equatorial; C20 on C19 axial | 2.00

c1cc2ncnc(CC[C@@H]3CC[C@H]4[C@@H]5CCCC[C@@H]5C[C@H]34)c2cn1:

1: N6-C7-C8-C9 95°; C7-C8-C9-C10 178°; C8-C9-C10-C11 -67°; C13 on C14 axial; C20 on C19 equatorial | 0.00
2: N6-C7-C8-C9 -98°; C7-C8-C9-C10 175°; C8-C9-C10-C11 -68°; C13 on C14 axial; C20 on C19 equatorial | 0.20
3: N6-C7-C8-C9 -21°; C7-C8-C9-C10 -71°; C8-C9-C10-C11 -69°; C13 on C14 axial; C20 on C19 equatorial | 1.19
4: N6-C7-C8-C9 96°; C7-C8-C9-C10 178°; C8-C9-C10-C11 -67° | 1.31
5: N6-C7-C8-C9 -73°; C7-C8-C9-C10 -66°; C8-C9-C10-C11 -67° | 1.47

c1cc2ncnc(N(CCc3nnns3)Cc3nnno3)c2nn1:

1: N6-C7-N8-C9 -11°; C7-N8-C9-C10 81°; N8-C9-C10-C11 63°; C9-C10-C11-N12 21°; C7-N8-C16-C17 72° | 0.00
2: N6-C7-N8-C9 160°; C7-N8-C9-C10 100°; N8-C9-C10-C11 54°; C9-C10-C11-N12 66°; C7-N8-C16-C17 72° | 0.37
3: N6-C7-N8-C9 166°; C7-N8-C9-C10 110°; N8-C9-C10-C11 -59°; C9-C10-C11-N12 73°; C7-N8-C16-C17 74° | 0.73
4: N6-C7-N8-C9 -3°; C7-N8-C9-C10 -80°; N8-C9-C10-C11 -178°; C9-C10-C11-N12 59°; C7-N8-C16-C17 64° | 1.23
5: N6-C7-N8-C9 163°; C7-N8-C9-C10 97°; N8-C9-C10-C11 59°; C9-C10-C11-N12 -83°; C7-N8-C16-C17 73° | 1.32

c1cc2nn(CSc3ccc4nccnc4c3)cc2nn1:

1: N4-N5-C6-S7 75°; N5-C6-S7-C8 55°; C6-S7-C8-C9 83° | 0.00
2: N4-N5-C6-S7 106°; N5-C6-S7-C8 -53°; C6-S7-C8-C9 -81° | 0.06
3: N4-N5-C6-S7 80°; N5-C6-S7-C8 60°; C6-S7-C8-C9 78° | 0.09
4: N4-N5-C6-S7 83°; N5-C6-S7-C8 62°; C6-S7-C8-C9 -102° | 0.46
5: N4-N5-C6-S7 -80°; N5-C6-S7-C8 -60°; C6-S7-C8-C9 100° | 0.46

c1cc2nn[nH]c2cc1/N=N/[C@@H]1CCCCS1:

1: C8-C9-N10-N11 -176°; N10-N11-C12-C13 -121°; N11 on C12 axial | 0.00
2: C8-C9-N10-N11 10°; N10-N11-C12-C13 -121°; N11 on C12 equatorial | 1.78
3: C8-C9-N10-N11 13°; N10-N11-C12-C13 116°; N11 on C12 axial | 1.88
4: C8-C9-N10-N11 20°; N10-N11-C12-C13 -136° | 5.69